**Electron affinities of radicals (computed, isolated molecules, 298.15 K, from a machine-learned potential, ±0.02 eV)**

radical: anion, electron affinity (eV)
[C]#CCCN(C)C=C: [C-]#CCCN(C)C=C, 3.048